Binding of pairs of molecules (calculated, gas phase, best geometry found, against the relaxed molecules far apart, ±0.1 kcal/mol)

| pair | binding energy (kcal/mol) | closest contact |
| --- | --- | --- |
| CN(C)C with C | 1.4 | H···H 2.60 Å |
| N/C=C/C1CC1 with CC=O | 5.4 | H···O 2.18 Å |
| C[SiH2]CC(=O)O with CCO | 13.0 | H···O 1.76 Å |